Computed bond dissociation enthalpy by substituent (gas phase, 298.15 K, ±2 kJ/mol)

| substituent | molecule | product | bond dissociation enthalpy (kJ/mol) |
| --- | --- | --- | --- |
| benzyl | CC1=CC1Cc1ccccc1 | CC1=[C]C1Cc1ccccc1 + [H] | 447 |
| methoxymethyl | COCC1C=C1C | COCC1[C]=C1C + [H] | 450 |
| methyl | CC1=CC1C | CC1=[C]C1C + [H] | 446 |
| cyanomethyl | CC1=CC1CC#N | CC1=[C]C1CC#N + [H] | 454 |
| formyl | CC1=CC1C=O | CC1=[C]C1C=O + [H] | 456 |